Conformers (computed, gas phase, atoms numbered as in the SMILES, hydrogens last, ±0.004 eV):

**CC(=O)c1cnc(N)c(B(O)O)n1**

| conformer | shape | ΔE (eV) |
| --- | --- | --- |
| 1 | C1-C2-C4-C5 179°; N6-C7-N8-H18 0°; C7-C9-B10-O11 0°; C9-B10-O11-H20 -180°; C9-B10-O12-H21 0°; hydrogen bond N8-H···O11 2.07 Å; hydrogen bond O12-H···N13 2.25 Å | 0.000 |
| 2 | C1-C2-C4-C5 0°; N6-C7-N8-H18 -179°; C7-C9-B10-O11 0°; C9-B10-O11-H20 -180°; C9-B10-O12-H21 0°; hydrogen bond N8-H···O11 2.08 Å; hydrogen bond O12-H···N13 2.22 Å | 0.149 |
| 3 | C1-C2-C4-C5 -178°; N6-C7-N8-H18 -8°; C7-C9-B10-O11 -167°; C9-B10-O11-H20 -2°; C9-B10-O12-H21 7° | 0.273 |

**N#CCCC(=O)CC(=O)O**

| conformer | shape | ΔE (eV) |
| --- | --- | --- |
| 1 | C2-C3-C4-C5 -178°; C3-C4-C5-O6 7°; C4-C5-C7-C8 75°; C5-C7-C8-O9 -6°; C7-C8-O10-H17 -180° | 0.000 |
| 2 | C2-C3-C4-C5 72°; C3-C4-C5-O6 8°; C4-C5-C7-C8 -68°; C5-C7-C8-O9 7°; C7-C8-O10-H17 179° | 0.022 |
| 3 | C2-C3-C4-C5 -180°; C3-C4-C5-O6 1°; C4-C5-C7-C8 -178°; C5-C7-C8-O9 96°; C7-C8-O10-H17 176° | 0.041 |